## Bonds broken and formed, calculated (isolated molecules, 298.15 K, bond dissociation enthalpies in kJ/mol, ±2 kJ/mol)

CC1CC(=O)N([N+](=O)[O-])C1 + hydrogen chloride (Cl) -> CC1CC(=O)N([N+](=O)[O-])C1Cl + hydrogen ([H][H]): ΔH 62.1 kJ/mol
  broken: C-H in CC1CC(=O)N([N+](=O)[O-])C1 401.0, Cl-H in hydrogen chloride (Cl) 431.1
  formed: C-Cl in CC1CC(=O)N([N+](=O)[O-])C1Cl 334.6, H-H in hydrogen ([H][H]) 435.4

CCC1CC(=O)N(C(F)(F)F)C1 + chlorine (ClCl) -> hydrogen chloride (Cl) + O=C1CC(CCCl)CN1C(F)(F)F: ΔH -117.9 kJ/mol
  broken: H-C in CCC1CC(=O)N(C(F)(F)F)C1 424.8, Cl-Cl in chlorine (ClCl) 242.0
  formed: H-Cl in hydrogen chloride (Cl) 431.1, C-Cl in O=C1CC(CCCl)CN1C(F)(F)F 353.6

CCC1CC(=O)N(C)C1 + hydrogen chloride (Cl) -> CC(Cl)C1CC(=O)N(C)C1 + hydrogen ([H][H]): ΔH 51.2 kJ/mol
  broken: C-H in CCC1CC(=O)N(C)C1 415.0, Cl-H in hydrogen chloride (Cl) 431.1
  formed: C-Cl in CC(Cl)C1CC(=O)N(C)C1 359.5, H-H in hydrogen ([H][H]) 435.4